Bonds broken and formed (calculated, isolated molecules, 298.15 K, bond dissociation enthalpies in kJ/mol, machine-learned potential, ±2 kJ/mol):

C#CCNC(=O)CO + hydrogen chloride (Cl) → chloroacetylene (C#CCl) + CNC(=O)CO
Broken: C-C in C#CCNC(=O)CO 487, Cl-H in hydrogen chloride (Cl) 431
Formed: C-Cl in chloroacetylene (C#CCl) 459, C-H in CNC(=O)CO 394
ΔH = 918 - 853 = 65 kJ/mol